**Bond strengths, calculated (gas phase, 298.15 K, machine-learned potential, ±0.5 kcal/mol)**

C#Cc1ncccc1C(=O)O:

bond	radicals formed	bond dissociation enthalpy (kcal/mol)
C-C	[C]#C + O=C(O)c1[c]nccc1	129.7
C-C	C#Cc1[c]cccn1 + O=[C]O	102.8
C-O	C#Cc1ncccc1[C]=O + [OH] (hydroxyl radical)	107.1
C-H	[C]#Cc1ncccc1C(=O)O + [H] (hydrogen atom)	133.5
C-H	C#Cc1n[c]ccc1C(=O)O + [H] (hydrogen atom)	107.3
C-H	C#Cc1nc[c]cc1C(=O)O + [H] (hydrogen atom)	113.9
C-H	C#Cc1ncc[c]c1C(=O)O + [H] (hydrogen atom)	113.2
O-H	C#Cc1ncccc1C([O])=O + [H] (hydrogen atom)	107.8

CC(Br)C1CO1:

bond	radicals formed	bond dissociation enthalpy (kcal/mol)
C-C	[CH3] (methyl radical) + Br[CH]C1CO1	88.9
C-Br	C[CH]C1CO1 + [Br] (bromine atom)	68.6
C-C	C[CH]Br + [CH]1CO1	95.4
C-H	[CH2]C(Br)C1CO1 + [H] (hydrogen atom)	101.1
C-H	C[C](Br)C1CO1 + [H] (hydrogen atom)	96.4
C-H	CC(Br)[C]1CO1 + [H] (hydrogen atom)	101.4
C-H	CC(Br)C1[CH]O1 + [H] (hydrogen atom)	104.3

CC(C)c1cccc(C#N)c1C=O:

bond	radicals formed	bond dissociation enthalpy (kcal/mol)
C-C	[CH3] (methyl radical) + C[CH]c1cccc(C#N)c1C=O	75.4
C-C	C[CH]C (isopropyl radical) + N#Cc1ccc[c]c1C=O	101.2
C-C	CC(C)c1ccc[c]c1C=O + [C]#N	131.2
C-C	CC(C)c1[c]c(C#N)ccc1 + [CH]=O (formyl radical)	95.0
C-H	[CH2]C(C)c1cccc(C#N)c1C=O + [H] (hydrogen atom)	102.0
C-H	C[C](C)c1cccc(C#N)c1C=O + [H] (hydrogen atom)	89.1
C-H	CC(C)c1[c]ccc(C#N)c1C=O + [H] (hydrogen atom)	111.7
C-H	CC(C)c1c[c]cc(C#N)c1C=O + [H] (hydrogen atom)	113.1
C-H	CC(C)c1cc[c]c(C#N)c1C=O + [H] (hydrogen atom)	115.0
C-H	CC(C)c1cccc(C#N)c1[C]=O + [H] (hydrogen atom)	90.2

CCc1cc(C#N)[nH]n1:

bond	radicals formed	bond dissociation enthalpy (kcal/mol)
C-C	[CH3] (methyl radical) + [CH2]c1cc(C#N)[nH]n1	80.4
C-C	[CH2]C (ethyl radical) + N#Cc1c[c]n[nH]1	109.5
C-C	CCc1c[c][nH]n1 + [C]#N	138.1
C-H	[CH2]Cc1cc(C#N)[nH]n1 + [H] (hydrogen atom)	101.6
C-H	C[CH]c1cc(C#N)[nH]n1 + [H] (hydrogen atom)	89.4
C-H	CCc1[c]c(C#N)[nH]n1 + [H] (hydrogen atom)	121.3
N-H	CCC1=N[N]C(C#N)=C1 + [H] (hydrogen atom)	105.2

COc1ccc(CN)[nH]1:

bond	radicals formed	bond dissociation enthalpy (kcal/mol)
C-O	[CH3] (methyl radical) + NCc1ccc([O])[nH]1	45.4
C-O	C[O] (methoxy radical) + NCc1cc[c][nH]1	106.8
C-C	COc1cc[c][nH]1 + [CH2]N	104.9
C-N	[CH2]c1ccc(OC)[nH]1 + [NH2] (amino radical)	70.8
C-H	[CH2]Oc1ccc(CN)[nH]1 + [H] (hydrogen atom)	98.1
C-H	COc1[c]cc(CN)[nH]1 + [H] (hydrogen atom)	120.0
C-H	COc1c[c]c(CN)[nH]1 + [H] (hydrogen atom)	119.0
C-H	COc1ccc([CH]N)[nH]1 + [H] (hydrogen atom)	82.5
N-H	COc1ccc(C[NH])[nH]1 + [H] (hydrogen atom)	100.7
N-H	COC1=CC=C(CN)[N]1 + [H] (hydrogen atom)	80.0

N#Cc1ccc(C=NC(=O)CCl)cc1:

bond	radicals formed	bond dissociation enthalpy (kcal/mol)
C-C	[C]#N + O=C(CCl)N=Cc1cc[c]cc1	132.6
C-C	N#Cc1cc[c]cc1 + [CH]=NC(=O)CCl	108.3
C-N	[N]=Cc1ccc(C#N)cc1 + O=[C]CCl	78.0
C-C	N#Cc1ccc(C=N[C]=O)cc1 + [CH2]Cl	60.0
C-Cl	[CH2]C(=O)N=Cc1ccc(C#N)cc1 + [Cl] (chlorine atom)	75.5
C-H	N#Cc1[c]cc(C=NC(=O)CCl)cc1 + [H] (hydrogen atom)	115.0
C-H	N#Cc1c[c]c(C=NC(=O)CCl)cc1 + [H] (hydrogen atom)	114.1
C-H	N#Cc1ccc([C]=NC(=O)CCl)cc1 + [H] (hydrogen atom)	100.3
C-H	N#Cc1ccc(C=NC(=O)[CH]Cl)cc1 + [H] (hydrogen atom)	89.8

OCC(O)CS:

bond	radicals formed	bond dissociation enthalpy (kcal/mol)
C-O	[OH] (hydroxyl radical) + [CH2]C(O)CS	96.5
C-C	[CH2]O + O[CH]CS	84.6
C-O	OC[CH]CS + [OH] (hydroxyl radical)	97.1
C-C	O[CH]CO + [CH2]S	81.9
C-S	[CH2]C(O)CO + [SH] (sulfanyl radical)	76.8
O-H	[O]CC(O)CS + [H] (hydrogen atom)	106.8
C-H	O[CH]C(O)CS + [H] (hydrogen atom)	94.5
C-H	OC[C](O)CS + [H] (hydrogen atom)	94.0
O-H	[O]C(CO)CS + [H] (hydrogen atom)	108.2
C-H	OCC(O)[CH]S + [H] (hydrogen atom)	95.9
S-H	OCC(O)C[S] + [H] (hydrogen atom)	87.1